## Reaction energies (computed, isolated molecules, 298.15 K, from a machine-learned potential, ±0.6 kcal/mol)

reaction	type	heat of reaction (kcal/mol)	Gibbs energy of reaction (kcal/mol)
Oc1csc(C(F)(F)F)n1 + C (methane) = Cc1nc(O)cs1 + FC(F)F (fluoroform)	exchange of groups with methane	-1.8	-4.2
Oc1csc(C(F)(F)F)n1 + ClCl (chlorine) = Oc1nc(C(F)(F)F)sc1Cl + Cl (hydrogen chloride)	chlorination of the aromatic ring	-22.8	-22.5
Oc1csc(C(F)(F)F)n1 + O[N+](=O)[O-] (nitric acid) = O=[N+]([O-])c1sc(C(F)(F)F)nc1O + O (water)	nitration of the aromatic ring with nitric acid	-25.5	-23.6
Oc1csc(O)n1 + O[N+](=O)[O-] (nitric acid) = O=[N+]([O-])c1sc(O)nc1O + O (water)	nitration of the aromatic ring with nitric acid	-30.9	-28.9
Oc1csc(O)n1 + ClCl (chlorine) = Oc1nc(O)c(Cl)s1 + Cl (hydrogen chloride)	chlorination of the aromatic ring	-23.3	-23.0
Oc1csc(S)n1 + ClCl (chlorine) = Oc1nc(S)sc1Cl + Cl (hydrogen chloride)	chlorination of the aromatic ring	-23.1	-22.8
Oc1csc(S)n1 + O[N+](=O)[O-] (nitric acid) = O=[N+]([O-])c1sc(S)nc1O + O (water)	nitration of the aromatic ring with nitric acid	-29.3	-27.1